Geometry, computed (isolated molecules, Å, at the energy minimum)

42
C16H20ClNO2S2
H 0.74 -5.00 -0.77
C -1.14 -2.16 -0.75
H 2.06 2.73 -0.77
H 0.29 2.06 3.58
C 0.26 -1.71 -1.25
H 2.08 -2.85 -1.62
C -2.01 3.17 1.36
C 1.37 2.40 -1.54
H 0.70 -3.34 -2.60
H 3.44 0.40 3.04
S 0.19 -0.60 -2.63
C 0.41 1.77 1.45
C 2.41 0.77 3.06
O -0.78 -1.08 -3.58
N 0.40 1.48 -0.95
H -1.81 3.31 3.49
H -1.87 -1.99 -1.55
H -1.46 -3.98 0.44
C -1.37 2.95 2.57
H 1.93 1.88 -2.31
C -1.00 -3.68 -0.50
H -1.91 2.88 -0.77
H 2.39 1.75 3.51
H 0.96 -3.71 0.42
C -1.86 -0.74 1.39
C -1.43 2.70 0.18
H -1.44 0.61 -1.46
C 1.01 -2.99 -1.61
H -0.70 1.54 -2.80
S 1.89 0.82 1.36
Cl 1.48 -0.34 4.11
C -0.16 2.26 2.62
O 1.54 -0.34 -3.06
C -0.49 0.91 -1.93
C 0.51 -3.96 -0.54
H -2.11 -0.15 2.23
H 0.88 3.28 -1.97
C -0.23 2.00 0.22
H 0.80 -1.17 -0.47
H -1.49 -4.22 -1.31
H -2.94 3.71 1.32
C -1.55 -1.40 0.42
SMILES: C#C[C@@H]1CCC[C@H]1S(=O)(=O)CN(C)c1ccccc1SCCl

17
C5H9NO2
H -1.83 -1.16 -1.32
N 0.42 1.06 0.92
H -0.52 -0.68 1.75
O 1.60 -0.93 0.24
C -1.94 0.24 0.37
H 0.42 0.18 -1.07
C -2.46 -0.44 -0.82
H -2.65 0.61 1.10
H 2.91 -0.11 -1.16
H -3.53 -0.56 -0.94
H 0.04 1.86 0.41
C 2.86 -0.36 -0.09
C -0.57 -0.04 0.88
H 3.61 -1.11 0.13
O -2.00 0.92 -0.89
C 0.58 -0.04 -0.02
H 3.04 0.54 0.50
SMILES: CO[C@@H]1N[C@H]1[C@@H]1CO1

17
C5H9NO2
H -1.55 -3.56 -0.08
C -1.30 -1.38 0.16
H 2.05 2.27 -0.50
C -0.71 -0.17 -0.49
C 1.30 2.73 0.15
C -0.88 -2.72 -0.22
H 0.31 0.53 1.33
H 1.17 -0.89 -0.22
H -2.28 -1.25 0.59
O 0.05 2.09 -0.03
N 0.74 -0.11 -0.71
H -0.13 -2.83 -1.00
H -1.29 0.24 -1.30
H 1.63 2.67 1.19
O -0.40 -2.12 0.99
H 1.17 3.77 -0.13
C 0.11 0.76 0.28
SMILES: CO[C@@H]1N[C@H]1[C@H]1CO1

29
C14H12O3
C -0.63 -0.18 0.17
H -4.99 0.21 1.72
C -0.41 -1.78 1.98
H 2.14 2.28 -3.36
H 3.32 1.23 -1.81
C -2.67 -0.97 1.38
H -5.17 -1.15 0.60
H 0.70 3.27 -3.12
C 3.59 -0.22 -0.25
H 1.98 3.23 -1.88
H -5.14 0.52 -0.03
C 0.69 1.49 -1.98
C 1.57 -1.00 0.82
C 2.81 0.61 -1.08
C 2.98 -1.01 0.68
C 1.43 2.65 -2.62
O -0.46 1.27 -2.29
O -3.34 -0.17 0.53
C 1.44 0.63 -1.01
H -0.90 -2.38 2.73
H 1.57 -2.41 2.45
H 4.67 -0.22 -0.36
C 0.77 -0.18 -0.03
C 0.94 -1.80 1.81
O -3.21 -1.62 2.24
H -1.26 0.43 -0.46
C -4.75 -0.15 0.72
H 3.56 -1.65 1.33
C -1.20 -0.96 1.15
SMILES: COC(=O)c1ccc2cccc(C(C)=O)c2c1

26
C9H14F2S
C 0.22 -2.17 -1.37
H 0.99 2.95 -0.36
C -0.63 -0.73 0.58
H -1.62 0.78 -0.67
H 0.85 1.21 2.67
H 0.00 -3.10 -1.90
H 0.82 -1.13 -3.18
C -0.77 -2.02 -0.22
C 0.13 -1.01 -2.34
H -1.12 1.74 1.47
C 0.88 0.90 1.63
H 1.85 1.19 1.23
H -1.79 -2.06 -0.63
H -0.88 -0.92 -2.75
H 1.49 -1.07 0.94
H -0.68 -2.87 0.46
C 0.64 -0.61 1.44
C -0.25 1.59 0.83
F 0.43 3.77 1.37
H -1.49 -0.66 1.25
H 1.24 -2.24 -0.99
C -0.64 0.57 -0.23
H 0.51 -1.13 2.39
F -0.92 3.52 -0.33
C 0.13 2.95 0.32
S 0.60 0.56 -1.57
SMILES: FC(F)[C@@H]1CC[C@@H]2CCCS[C@@H]21

26
C9H14F2S
S -0.86 1.21 -1.57
H 0.42 -0.72 -1.01
H -3.61 -0.96 -0.27
C -1.68 -0.98 0.68
H 0.93 -1.70 1.26
H -1.96 -0.85 -2.11
H 2.05 1.01 1.99
H 1.33 1.98 0.03
C -2.75 -0.30 -0.17
C -2.26 0.05 -1.57
F 2.89 -0.52 -1.38
C 0.20 0.22 -0.50
H 0.56 -0.73 2.68
C 2.56 0.79 -1.18
H -0.75 0.84 1.30
F 3.70 1.42 -0.79
H -3.04 0.54 -2.15
C -0.45 -0.11 0.84
C 1.91 0.25 1.23
C 1.51 0.91 -0.11
H -3.08 0.61 0.32
H -2.09 -1.23 1.66
H -1.38 -1.93 0.22
C 0.74 -0.68 1.61
H 2.25 1.20 -2.14
H 2.85 -0.30 1.14
SMILES: FC(F)[C@@H]1CC[C@@H]2CCCS[C@H]21